## Calculated conformers of C=C(/C=C/B(O)O)CCO (isolated molecules, atoms numbered as in the SMILES, hydrogens last, ±0.004 eV)

| conformer | shape | ΔE (eV) |
| --- | --- | --- |
| 1 | C1-C2-C3-C4 -179°; C3-C4-B5-O6 179°; C4-B5-O6-H15 -1°; C4-B5-O7-H16 180°; C1-C2-C8-C9 -93° | 0.000 |
| 2 | C1-C2-C3-C4 -178°; C3-C4-B5-O6 0°; C4-B5-O6-H15 -180°; C4-B5-O7-H16 -180°; C1-C2-C8-C9 -101° | 0.135 |
| 3 | C1-C2-C3-C4 -178°; C3-C4-B5-O6 -1°; C4-B5-O6-H15 180°; C4-B5-O7-H16 180°; C1-C2-C8-C9 -102° | 0.150 |
| 4 | C1-C2-C3-C4 176°; C3-C4-B5-O6 -179°; C4-B5-O6-H15 180°; C4-B5-O7-H16 -180°; C1-C2-C8-C9 104° | 0.162 |
| 5 | C1-C2-C3-C4 34°; C3-C4-B5-O6 166°; C4-B5-O6-H15 -1°; C4-B5-O7-H16 -3°; C1-C2-C8-C9 -107° | 0.197 |